**Computed bond strengths of NCCCBr (isolated molecules, 298.15 K, from a machine-learned potential, ±1.7 kJ/mol)**

bond,radicals formed,bond dissociation enthalpy (kJ/mol)
N-H,[NH]CCCBr + [H] (hydrogen atom),415
C-H,NCC[CH]Br + [H] (hydrogen atom),413
C-H,NC[CH]CBr + [H] (hydrogen atom),405
C-H,N[CH]CCBr + [H] (hydrogen atom),384
C-C,[CH2]CN + [CH2]Br,380
C-N,[NH2] (amino radical) + [CH2]CCBr,361
C-C,[CH2]N + [CH2]CBr,338
C-Br,[CH2]CCN + [Br] (bromine atom),301